**Computed bond lengths and angles (gas phase, atoms numbered as in the SMILES, hydrogens last)**

C[S@@](=O)[C@H]1[C@@H]2[C@@H](Oc3ccccc3)[C@@H]21:

bond	length (Å)
C1-S2	1.797
S2=O3	1.481
S2-C4	1.800
C4-C5	1.485
C5-C6	1.493
C6-O7	1.391
O7-C8	1.370
C8:C9	1.390
C9:C10	1.394
C10:C11	1.387
C11:C12	1.394
C12:C13	1.386
C6-C14	1.479
C14-C4	1.486
C14-C5	1.512
C13:C8	1.393

angle	value (degrees)
C1-S2-O3	107.0
C1-S2-C4	95.5
O3-S2-C4	106.8
S2-C4-C5	114.9
S2-C4-C14	116.5
C5-C4-C14	61.2
C4-C5-C6	97.7
C4-C5-C14	59.4
C6-C5-C14	59.0
C5-C6-O7	117.0
C5-C6-C14	61.2
O7-C6-C14	113.7
C6-O7-C8	116.3
O7-C8-C9	123.7

C=CC1(CN)CCCCC1:

bond	length (Å)
C1=C2	1.333
C2-C3	1.507
C3-C4	1.539
C4-N5	1.459
C3-C6	1.540
C6-C7	1.527
C7-C8	1.524
C8-C9	1.524
C9-C10	1.525
C10-C3	1.531

angle	value (degrees)
C1-C2-C3	127.2
C2-C3-C4	106.7
C2-C3-C6	107.7
C2-C3-C10	112.3
C4-C3-C6	109.1
C4-C3-C10	111.6
C6-C3-C10	109.4
C3-C4-N5	111.3
C3-C6-C7	113.5
C6-C7-C8	111.0
C7-C8-C9	111.0
C8-C9-C10	111.1
C9-C10-C3	112.6

CS[C@@H](C)Oc1nc(C(C)(C)C)ns1:

bond	length (Å)
C1-S2	1.801
S2-C3	1.787
C3-C4	1.511
C3-O5	1.455
O5-C6	1.326
C6:N7	1.300
N7:C8	1.379
C8-C9	1.508
C9-C10	1.531
C9-C11	1.523
C9-C12	1.532
C8:N13	1.310
N13:S14	1.661
S14:C6	1.724

angle	value (degrees)
C1-S2-C3	98.8
S2-C3-C4	110.6
S2-C3-O5	107.6
C4-C3-O5	109.8
C3-O5-C6	115.7
O5-C6-N7	126.7
O5-C6-S14	120.4
N7-C6-S14	112.9
C6-N7-C8	108.1
N7-C8-C9	118.7
N7-C8-N13	119.2
C9-C8-N13	122.0
C8-C9-C10	108.6
C8-C9-C11	110.6

CSc1cccc(CO)c1:

bond	length (Å)
C1-S2	1.794
S2-C3	1.758
C3:C4	1.401
C4:C5	1.384
C5:C6	1.394
C6:C7	1.389
C7-C8	1.507
C8-O9	1.419
C7:C10	1.397
C10:C3	1.391

angle	value (degrees)
C1-S2-C3	102.8
S2-C3-C4	116.2
S2-C3-C10	124.3
C4-C3-C10	119.5
C3-C4-C5	120.1
C4-C5-C6	120.4
C5-C6-C7	119.9
C6-C7-C8	120.6
C6-C7-C10	119.8
C8-C7-C10	119.6
C7-C8-O9	113.2
C7-C10-C3	120.4